Conformers, computed (gas phase, atoms numbered as in the SMILES, hydrogens last, ±0.4 kJ/mol)

CC(=O)c1cnc(N(C)C)cn1

conformer: shape | energy above the lowest (kJ/mol)
- 1: C1-C2-C4-C5 179°; N6-C7-N8-C9 11° | 0.0
- 2: C1-C2-C4-C5 -1°; N6-C7-N8-C9 11° | 19.4

CP(C)[C@H]1CCOC1=O

- 1: C1-P2-C4-C5 -79° | 0.0
- 2: C1-P2-C4-C5 -180° | 1.2
- 3: C1-P2-C4-C5 -81° | 3.0
- 4: C1-P2-C4-C5 168° | 3.2
- 5: C1-P2-C4-C5 42° | 9.5